# Enthalpies of isomers of C11H17FN4S (calculated, isolated molecules, 298.15 K, ±0.012 eV)

isomer: ΔH relative to the lowest isomer listed (eV)
- Cn1nc(F)nc1CS[C@@H]1[C@@H]2CCCCN[C@H]21: 0.615
- Cn1nc(F)nc1CS[C@@H]1[C@H]2CCCCN[C@@H]21: 0.549
- Cn1nc(F)nc1CS[C@@H]1[C@@H]2CCCCN[C@@H]21: 0.098
- Cn1nc(F)nc1CS[C@@H]1[C@H]2CCCCN[C@H]21: 0.000